Tautomeric equilibria, calculated (gas phase, 298.15 K, machine-learned potential, ±0.6 kcal/mol)

tautomer A,tautomer B,ΔH (A to B) (kcal/mol),ΔG (A to B) (kcal/mol)
CN=C(O)C(N)Cc1ccccc1,CNC(=O)C(N)Cc1ccccc1,-13.8,-14.1
CNC(O)C(=N)Cc1ccccc1,CNC(=O)C(N)Cc1ccccc1,-21.3,-21.7
CNC(O)C(N)=Cc1ccccc1,CNC(=O)C(N)Cc1ccccc1,-24.1,-24.4
CNC(O)=C(N)Cc1ccccc1,CNC(=O)C(N)Cc1ccccc1,-25.6,-25.8